Calculated positions (Å) and forces (eV/Å, ±0.009), distorted molecules. Atoms in the order of the SMILES, hydrogens last

## CC(=O)C[C@@](N)(C#N)CCF

Energy above the relaxed shape: 0.426 eV

Positions:
C1 -1.005 2.723 1.288
C2 -0.933 1.713 0.214
O3 -1.388 1.979 -0.950
C4 -0.318 0.400 0.523
C5 -0.141 -0.549 -0.673
N6 -1.448 -0.797 -1.237
C7 0.842 0.088 -1.594
N8 1.570 0.491 -2.405
C9 0.460 -1.905 -0.219
C10 1.859 -1.891 0.385
F11 1.811 -1.303 1.629
H12 -1.463 2.291 2.182
H13 -1.553 3.578 1.013
H14 -0.041 3.001 1.614
H15 0.654 0.568 1.020
H16 -0.977 -0.116 1.222
H17 -1.303 -1.513 -2.014
H18 -1.806 0.010 -1.644
H19 -0.199 -2.312 0.503
H20 0.500 -2.550 -1.079
H21 2.289 -2.893 0.474
H22 2.511 -1.255 -0.244

Forces:
C1 -0.536 -0.993 0.929
C2 -1.582 1.199 -4.131
O3 1.325 -0.793 3.387
C4 0.606 -0.619 0.291
C5 0.647 0.534 0.804
N6 1.283 -3.501 -0.985
C7 -0.117 -0.103 -0.855
N8 -0.156 -0.095 0.466
C9 0.740 0.673 -0.115
C10 -0.004 0.848 -1.139
F11 0.123 -0.040 0.584
H12 -0.108 -0.111 -0.070
H13 -0.593 0.893 -0.557
H14 1.277 0.353 0.184
H15 -0.477 -0.080 -0.067
H16 0.068 0.029 0.230
H17 -0.571 1.274 1.300
H18 -0.669 1.772 -0.792
H19 -0.847 -0.564 0.620
H20 -0.123 -0.375 -0.439
H21 -0.213 0.169 0.045
H22 -0.074 -0.471 0.309

## C=CCNC(=O)NCC#N

Energy above the relaxed shape: 0.995 eV

Positions:
C1 -3.155 1.966 -0.261
C2 -2.290 1.028 0.121
C3 -1.632 0.074 -0.828
N4 -0.180 0.187 -0.815
C5 0.523 -0.456 0.167
O6 0.036 -1.266 0.931
N7 1.864 -0.092 0.228
C8 2.730 -0.925 1.029
C9 3.200 -2.125 0.314
N10 3.584 -3.039 -0.282
H11 -3.433 2.079 -1.301
H12 -3.615 2.636 0.450
H13 -2.022 0.920 1.165
H14 -1.980 0.251 -1.845
H15 -1.865 -0.953 -0.558
H16 0.199 1.061 -1.139
H17 2.263 0.242 -0.634
H18 2.173 -1.239 1.907
H19 3.858 -0.180 1.445

Forces:
C1 -0.006 0.009 0.000
C2 -0.006 -0.003 0.015
C3 -0.020 0.005 -0.019
N4 0.055 0.018 0.000
C5 -0.060 -0.008 0.084
O6 0.011 -0.001 -0.007
N7 0.361 -0.024 0.062
C8 2.851 1.957 0.890
C9 0.176 0.393 0.164
N10 -0.014 -0.039 -0.013
H11 -0.001 0.001 -0.004
H12 0.009 -0.009 -0.006
H13 0.003 0.000 0.003
H14 0.004 -0.002 0.008
H15 -0.001 -0.010 0.004
H16 -0.009 -0.014 0.007
H17 0.010 -0.012 0.014
H18 0.195 0.146 0.103
H19 -3.558 -2.410 -1.307